A distorted molecule, calculated positions (Å) and forces (eV/Å, ±0.009). Atoms in the order of the SMILES, hydrogens last

**CC#CC1=C[C@@H]1C#CC**

Energy above the relaxed shape: 9.568 eV

atom	x (Å)	y (Å)	z (Å)	Fx (eV/Å)	Fy (eV/Å)	Fz (eV/Å)
C1	-0.184	4.172	0.647	19.280	-17.001	-1.346
C2	-0.368	2.596	0.974	-0.633	-4.121	-0.066
C3	-0.464	1.290	1.145	0.801	10.189	-1.367
C4	-0.768	0.009	1.189	0.583	-7.424	4.188
C5	-0.649	-1.252	1.969	-1.539	6.478	-5.476
C6	-1.130	-1.190	0.395	-0.188	-0.748	3.721
C7	-0.191	-1.816	-0.406	-3.436	2.344	2.765
C8	0.530	-2.282	-1.165	3.894	-3.732	-7.678
C9	1.178	-2.764	-2.417	8.409	12.189	15.874
H10	-0.818	4.595	0.884	-19.364	13.030	5.775
H11	0.438	4.215	-0.134	0.723	0.665	-4.035
H12	0.641	4.364	1.353	-0.457	0.349	0.600
H13	-0.477	-1.656	2.917	0.164	-0.729	0.933
H14	-2.164	-1.439	0.271	-0.451	0.078	-0.491
H15	1.884	-3.721	-2.073	-0.215	2.121	0.792
H16	2.081	-2.050	-2.803	-2.331	-1.252	1.113
H17	1.128	-3.333	-3.015	-5.239	-12.438	-15.302